**Vibrations, computed (isolated molecules, harmonic)**

C/C=N/C(=O)Cc1ccc([N+](=O)[O-])cc1, C10H10N2O3:

Vibrational wavenumbers, cm⁻¹: 18, 28, 30, 55, 68, 130, 166, 182, 196, 223, 300, 322, 362, 408, 417, 468, 497, 529, 598, 640, 646, 695, 726, 768, 824, 843, 852, 872, 881, 918, 960, 977, 987, 997, 1037, 1102, 1116, 1134, 1147, 1174, 1198, 1225, 1261, 1313, 1335, 1346, 1387, 1392, 1419, 1449, 1478, 1478, 1486, 1535, 1586, 1649, 1656, 1714, 1765, 3043, 3057, 3074, 3109, 3142, 3161, 3189, 3196, 3235, 3236
Zero-point energy: 119.2 kcal/mol
Entropy at 298.15 K (vibrations below 60 cm^-1 counted as 60): 502.2 J/(mol K)
Rotational constants (GHz): 1.098, 0.316, 0.281

CC(=O)N[C@@]12C[C@@H]1CCN2Cc1cc(OC(F)(F)F)[nH]c1B(O)O, C13H17BF3N3O4:

Vibrational wavenumbers, cm⁻¹: 15, 22, 28, 48, 53, 60, 73, 82, 89, 115, 120, 141, 157, 165, 228, 239, 262, 275, 315, 324, 336, 351, 369, 400, 428, 436, 463, 511, 522, 539, 542, 552, 569, 595, 612, 623, 630, 635, 644, 648, 671, 690, 733, 753, 760, 812, 820, 837, 867, 894, 913, 928, 936, 959, 986, 992, 1007, 1021, 1041, 1043, 1048, 1057, 1069, 1083, 1098, 1120, 1129, 1144, 1177, 1194, 1219, 1226, 1232, 1244, 1254, 1262, 1275, 1294, 1311, 1313, 1333, 1349, 1360, 1392, 1402, 1406, 1426, 1450, 1475, 1489, 1493, 1494, 1496, 1498, 1503, 1528, 1530, 1535, 1621, 1765, 2976, 2991, 3048, 3061, 3065, 3091, 3116, 3124, 3141, 3160, 3215, 3236, 3258, 3337, 3609, 3653, 3856
Zero-point energy: 198.9 kcal/mol
Entropy at 298.15 K (vibrations below 60 cm^-1 counted as 60): 660.9 J/(mol K)
Rotational constants (GHz): 0.378, 0.164, 0.151

O/C=C/c1cccc(B(O)O)c1, C8H9BO3:

Vibrational wavenumbers, cm⁻¹: 20, 30, 100, 125, 148, 189, 286, 299, 365, 391, 412, 445, 474, 497, 516, 534, 592, 647, 686, 711, 739, 800, 836, 906, 916, 938, 958, 991, 1002, 1014, 1032, 1110, 1130, 1146, 1199, 1216, 1274, 1309, 1341, 1354, 1384, 1397, 1422, 1461, 1529, 1629, 1646, 1710, 3139, 3150, 3177, 3181, 3199, 3216, 3819, 3859, 3894
Zero-point energy: 102.2 kcal/mol
Entropy at 298.15 K (vibrations below 60 cm^-1 counted as 60): 441.7 J/(mol K)
Rotational constants (GHz): 2.048, 0.437, 0.361

O/C=C\c1cccc(B(O)O)c1, C8H9BO3:

Vibrational wavenumbers, cm⁻¹: 22, 57, 90, 133, 164, 204, 287, 329, 397, 415, 443, 491, 497, 503, 536, 569, 601, 680, 696, 720, 754, 756, 817, 900, 929, 957, 966, 997, 1001, 1015, 1028, 1065, 1108, 1138, 1196, 1229, 1230, 1300, 1346, 1372, 1378, 1414, 1447, 1459, 1523, 1626, 1646, 1699, 3151, 3170, 3178, 3188, 3198, 3220, 3781, 3862, 3897
Zero-point energy: 102.6 kcal/mol
Entropy at 298.15 K (vibrations below 60 cm^-1 counted as 60): 436.3 J/(mol K)
Rotational constants (GHz): 1.386, 0.636, 0.451

CS(=O)(=O)c1coc(C=O)n1, C5H5NO4S:

Vibrational wavenumbers, cm⁻¹: 52, 73, 111, 144, 202, 217, 260, 289, 318, 341, 417, 506, 539, 587, 655, 703, 774, 785, 850, 963, 968, 980, 999, 1003, 1152, 1173, 1218, 1291, 1354, 1369, 1385, 1394, 1458, 1464, 1566, 1576, 1768, 3012, 3062, 3169, 3180, 3308
Zero-point energy: 66.7 kcal/mol
Entropy at 298.15 K (vibrations below 60 cm^-1 counted as 60): 422.1 J/(mol K)
Rotational constants (GHz): 2.757, 0.530, 0.492